# Calculated tautomeric equilibria (isolated molecules, 298.15 K, machine-learned potential, ±0.6 kcal/mol)

tautomer A	tautomer B	ΔH (A to B) (kcal/mol)	ΔG (A to B) (kcal/mol)	B at equilibrium (%)
CC(O)=CC(C)(C)C#N	CC(=O)CC(C)(C)C#N	-9.4	-9.7	>99
C=C(O)CC(C)(C)C#N	CC(=O)CC(C)(C)C#N	-11.0	-11.4	>99
CC(O)=CC1CCC(C2CO2)CC1	CC(=O)CC1CCC(C2CO2)CC1	-6.9	-7.2	>99
C=C(O)CC1CCC(C2CO2)CC1	CC(=O)CC1CCC(C2CO2)CC1	-8.8	-9.4	>99
CC(C)CN=C(O)c1cccc(CN)c1	CC(C)CNC(=O)c1cccc(CN)c1	-13.8	-13.8	>99